# Acidities, calculated (isolated molecules, 298.15 K, ±0.02 eV)

## C#Cc1cscc1C=O

ion formed,atom,deprotonation enthalpy (eV)
[C-]#Cc1cscc1C=O,C,15.742

## COc1ccn[nH]1

ion formed,atom,deprotonation enthalpy (eV)
COc1ccn[n-]1,N,15.230

## CC(=O)CC=CC(F)F

ion formed,atom,deprotonation enthalpy (eV)
CC(=O)[CH-]C=CC(F)F,C,14.766
[CH2-]C(=O)CC=CC(F)F,C,15.518

## CNc1ncsn1

ion formed,atom,deprotonation enthalpy (eV)
C[N-]c1ncsn1,N,15.602

## CCc1cocc1CO

ion formed,atom,deprotonation enthalpy (eV)
CCc1cocc1C[O-],O,16.043

## C#CCCC#C

ion formed,atom,deprotonation enthalpy (eV)
[C-]#CCCC#C,C,16.347